Computed forces (±9 kJ/mol/nm), one bond to hydrogen stretched or pressed. Atoms in the order of the SMILES, hydrogens last

| molecule | bond | relaxed length (nm) | length (nm) | force on H, away from its neighbour (kJ/mol/nm) | energy above the relaxed shape (kJ/mol) |
| --- | --- | --- | --- | --- | --- |
| C=C/C=C\F | C1–H7 | 0.1079 | 0.0949 | 6536 | 37.3 |
| COCC[C@H](O)[C@H](O)c1ccc(C#N)cc1 | C5–H24 | 0.1097 | 0.0966 | 5909 | 34.3 |
| C=C[C@H](O)OC/C=C\C=O | C1–H11 | 0.1080 | 0.0950 | 6519 | 37.1 |